# Tautomeric equilibria (computed, gas phase, 298.15 K, ±0.3 to 0.7 kcal/mol)

tautomer A	tautomer B	ΔH (A to B) (kcal/mol)	ΔG (A to B) (kcal/mol)	B at equilibrium (%)
COc1cccc(C(O)=CC(F)(F)F)c1	COc1cccc(C(=O)CC(F)(F)F)c1	-9.3	-9.4	>99
COCOC(O)=COS(C)(=O)=O	COCOC(=O)COS(C)(=O)=O	-24.4	-23.8	>99
CSCS(=O)(=O)NC=[N+]([O-])O	CSCS(=O)(=O)NC[N+](=O)[O-]	-10.9	-10.6	>99
OCC1CC=C(O)C(C2CC2)C1	O=C1CCC(CO)CC1C1CC1	-10.2	-10.5	>99
OCC1CCC(O)=C(C2CC2)C1	O=C1CCC(CO)CC1C1CC1	-7.5	-7.8	>99
CC(=O)Oc1cc2c(o1)CC(=S)C=C2	CC(=O)Oc1cc2ccc(S)cc2o1	-22.1	-22.4	>99
C=C(O)Oc1cc2ccc(S)cc2o1	CC(=O)Oc1cc2ccc(S)cc2o1	-26.2	-26.5	>99
C=C(O)Oc1cc2c(o1)CC(=S)C=C2	CC(=O)Oc1cc2ccc(S)cc2o1	-46.9	-47.6	>99
C#CCC(=CC(=C)O)C1CC1	C#CC=C(CC(C)=O)C1CC1	-15.8	-16.3	>99
C#CC=C(CC(=C)O)C1CC1	C#CC=C(CC(C)=O)C1CC1	-11.5	-12.2	>99
C#CCC(CC(=C)O)=C1CC1	C#CC=C(CC(C)=O)C1CC1	-24.7	-24.7	>99
C#CCC(C=C(C)O)=C1CC1	C#CC=C(CC(C)=O)C1CC1	-19.9	-20.0	>99
CC(C)(C)c1cc(C#N)c(C(=N)O)o1	CC(C)(C)c1cc(C#N)c(C(N)=O)o1	-11.8	-12.2	>99
C=C(S)[N+](=O)[O-]	CC(=S)[N+](=O)[O-]	-0.6	-0.2	58